Calculated proton affinities (isolated molecules, 298.15 K, ±2 kJ/mol):

O=C(O)CC(=O)[SiH3]

ion formed	atom	proton affinity (kJ/mol)
O=C([SiH3])CC(O)=[OH+]	O	841.6
O=C(O)CC(=[OH+])[SiH3]	O	841.2

C#CCCc1cccc(CO)c1

ion formed	atom	proton affinity (kJ/mol)
C#CCCc1cccc(C[OH2+])c1	O	826.3

COC(CN)NC(=O)c1ccccc1

ion formed	atom	proton affinity (kJ/mol)
COC(C[NH3+])NC(=O)c1ccccc1	N	978.4
COC(CN)NC(=[OH+])c1ccccc1	O	952.3

NC(=O)c1ccc(F)nc1

ion formed	atom	proton affinity (kJ/mol)
NC(=O)c1ccc(F)[nH+]c1	N	873.7
NC(=[OH+])c1ccc(F)nc1	O	852.7

NS(=O)(=O)C1CCC(CCO)C1Nc1nc(C(=O)CBr)n[nH]1

ion formed	atom	proton affinity (kJ/mol)
NS(=O)(=O)C1CCC(CCO)C1Nc1[nH]nc(C(=O)CBr)[nH+]1	N	982.4
NS(=O)(=O)C1CCC(CCO)C1Nc1nc(C(=O)CBr)[nH+][nH]1	N	947.8
NS(=O)(=O)C1CCC(CCO)C1Nc1nc(C(=[OH+])CBr)n[nH]1	O	908.7
NS(=O)(=O)C1CCC(CCO)C1[NH2+]c1nc(C(=O)CBr)n[nH]1	N	897.6

NCCSCCc1ccccc1

ion formed	atom	proton affinity (kJ/mol)
[NH3+]CCSCCc1ccccc1	N	975.5
NCC[SH+]CCc1ccccc1	S	887.5

CCCC(=O)C[Si](C)(C)C

ion formed	atom	proton affinity (kJ/mol)
CCCC(=[OH+])C[Si](C)(C)C	O	882.7

O=C(c1cccc(Cl)c1)C1CCC2CCNC2C1

ion formed	atom	proton affinity (kJ/mol)
O=C(c1cccc(Cl)c1)C1CCC2CC[NH2+]C2C1	N	1014.3

COC(=O)C=CC=NB(O)O

ion formed	atom	proton affinity (kJ/mol)
COC(=O)C=CC=[NH+]B(O)O	N	951.6
COC(=[OH+])C=CC=NB(O)O	O	830.2
COC(=O)C=CC=NB(O)[OH2+]	O	780.7
C[OH+]C(=O)C=CC=NB(O)O	O	745.3